**Conformers, calculated (isolated molecules, atoms numbered as in the SMILES, hydrogens last, ±0.1 kcal/mol)**

C=C[C@@H]1CCC[C@@H](N(C)C)O1

conformer: shape | relative energy (kcal/mol)
1: C1-C2-C3-C4 -112°; C6-C7-N8-C9 -58°; C2 on C3 equatorial; N8 on C7 axial | 0.00
2: C1-C2-C3-C4 143°; C6-C7-N8-C9 -168°; C2 on C3 axial; N8 on C7 equatorial | 0.44
3: C1-C2-C3-C4 -15°; C6-C7-N8-C9 -169°; C2 on C3 axial; N8 on C7 equatorial | 0.45
4: C1-C2-C3-C4 -13°; C6-C7-N8-C9 -55°; C2 on C3 equatorial; N8 on C7 axial | 0.60
5: C1-C2-C3-C4 120°; C6-C7-N8-C9 178°; C2 on C3 equatorial; N8 on C7 axial | 3.37

C=C[C@@H]1CCC[C@H](N(C)C)O1

1: C1-C2-C3-C4 120°; C6-C7-N8-C9 -63°; C2 on C3 equatorial; N8 on C7 equatorial | 0.00
2: C1-C2-C3-C4 -113°; C6-C7-N8-C9 170°; C2 on C3 equatorial; N8 on C7 equatorial | 0.39
3: C1-C2-C3-C4 119°; C6-C7-N8-C9 55°; C2 on C3 equatorial; N8 on C7 equatorial | 2.35
4: C1-C2-C3-C4 123°; C6-C7-N8-C9 -56°; C2 on C3 equatorial; N8 on C7 equatorial | 3.19
5: C1-C2-C3-C4 -13°; C6-C7-N8-C9 179°; C2 on C3 equatorial; N8 on C7 equatorial | 3.24

C=C[C@@H]1CCC[C@@H](NC(C)=O)O1

1: C1-C2-C3-C4 -20°; C6-C7-N8-C9 -150°; C7-N8-C9-C10 -169°; C2 on C3 axial; N8 on C7 equatorial | 0.00
2: C1-C2-C3-C4 120°; C6-C7-N8-C9 -77°; C7-N8-C9-C10 -166°; C2 on C3 equatorial; N8 on C7 axial | 0.76
3: C1-C2-C3-C4 -120°; C6-C7-N8-C9 -84°; C7-N8-C9-C10 -175°; C2 on C3 axial; N8 on C7 equatorial | 1.51
4: C1-C2-C3-C4 -12°; C6-C7-N8-C9 -75°; C7-N8-C9-C10 -168°; C2 on C3 equatorial; N8 on C7 axial | 1.55
5: C1-C2-C3-C4 144°; C6-C7-N8-C9 56°; C7-N8-C9-C10 166°; C2 on C3 axial; N8 on C7 equatorial | 3.41